Calculated bond dissociation enthalpy by substituent (gas phase, 298.15 K, machine-learned potential, ±0.4 kcal/mol):

| substituent | molecule | product | bond dissociation enthalpy (kcal/mol) |
| --- | --- | --- | --- |
| methoxy | COC(C)(C)CN | [CH2]C(C)(CN)OC + [H] | 101.7 |
| chloro | CC(C)(Cl)CN | [CH2]C(C)(Cl)CN + [H] | 101.3 |
| tert-butyl | CC(C)(C)C(C)(C)CN | [CH2]C(C)(CN)C(C)(C)C + [H] | 101.9 |
| cyano | CC(C)(C#N)CN | [CH2]C(C)(C#N)CN + [H] | 103.1 |
| cyclopropyl | CC(C)(CN)C1CC1 | [CH2]C(C)(CN)C1CC1 + [H] | 101.7 |
| aminomethyl | CC(C)(CN)CN | [CH2]C(C)(CN)CN + [H] | 101.7 |
| ethynyl | C#CC(C)(C)CN | C#CC([CH2])(C)CN + [H] | 103.1 |
| dimethylamino | CN(C)C(C)(C)CN | [CH2]C(C)(CN)N(C)C + [H] | 101.8 |